Electron affinities of radicals, calculated (gas phase, 298.15 K, ±0.5 kcal/mol)

radical	anion	electron affinity (kcal/mol)
[CH2]C(=O)Nc1ccc(P(=O)(O)O)cc1	[CH2-]C(=O)Nc1ccc(P(=O)(O)O)cc1	53.1
CC(=O)[CH]C(O)C(C)O	CC(=O)[CH-]C(O)C(C)O	57.6
[CH2]C(=O)CC(O)C(C)O	[CH2-]C(=O)CC(O)C(C)O	59.0
CC(=O)CC(O)C(C)[O]	CC(=O)CC(O)C(C)[O-]	65.0
CC(=O)CC([O])C(C)O	CC(=O)CC([O-])C(C)O	66.9
[C]#Cc1ccc2nc(CC)[nH]c2c1	[C-]#Cc1ccc2nc(CC)[nH]c2c1	70.0
CC(=O)[N]c1ccc(P(=O)(O)O)cc1	CC(=O)[N-]c1ccc(P(=O)(O)O)cc1	72.3
C#Cc1ccc2c(c1)[N]C(CC)=N2	C#Cc1ccc2nc(CC)[n-]c2c1	76.9
C=CC1=C[N]C([N+](=O)[O-])=N1	C=Cc1c[n-]c([N+](=O)[O-])n1	82.7
CC(=O)Nc1ccc(P([O])(=O)O)cc1	CC(=O)Nc1ccc(P(=O)([O-])O)cc1	100.5